**Bonds broken and formed, computed (gas phase, 298.15 K, bond dissociation enthalpies in kJ/mol, ±2 kJ/mol)**

N#CCCC(=O)NO + O → O=C(CO)NO + CC#N
Broken: C-C in N#CCCC(=O)NO 327.8, O-H in O 496.4
Formed: C-O in O=C(CO)NO 375.9, C-H in CC#N 403.1
ΔH = 824.2 - 779.0 = 45.2 kJ/mol

NC(C(=O)O)C(=O)OC[N+](=O)[O-] + Br → O=[N+]([O-])CBr + NC(C(=O)O)C(=O)O
Broken: C-O in NC(C(=O)O)C(=O)OC[N+](=O)[O-] 371.0, Br-H in Br 364.7
Formed: C-Br in O=[N+]([O-])CBr 265.3, O-H in NC(C(=O)O)C(=O)O 476.3
ΔH = 735.7 - 741.6 = -5.9 kJ/mol

CC(=O)Nc1cc2ccc(CO)cc2o1 + ClCl → O=C(CCl)Nc1cc2ccc(CO)cc2o1 + Cl
Broken: C-H in CC(=O)Nc1cc2ccc(CO)cc2o1 408.3, Cl-Cl in ClCl 242.0
Formed: C-Cl in O=C(CCl)Nc1cc2ccc(CO)cc2o1 329.6, H-Cl in Cl 431.1
ΔH = 650.3 - 760.7 = -110.4 kJ/mol